Effects of one substituent (calculated, isolated molecules, 298.15 K, from a machine-learned potential, ±2 kJ/mol)

**Bond dissociation enthalpy**

substituent: molecule; product; bond dissociation enthalpy (kJ/mol)
phenyl: O=Cc1ccc(-c2ccccc2)s1; O=Cc1[c]cc(-c2ccccc2)s1 + [H]; 483
hydroxy: O=Cc1ccc(O)s1; O=Cc1[c]cc(O)s1 + [H]; 484
methylthio: CSc1ccc(C=O)s1; CSc1c[c]c(C=O)s1 + [H]; 484
chloro: O=Cc1ccc(Cl)s1; O=Cc1[c]cc(Cl)s1 + [H]; 485
methoxycarbonyl: COC(=O)c1ccc(C=O)s1; COC(=O)c1c[c]c(C=O)s1 + [H]; 487

substituent: molecule; product; bond dissociation enthalpy (kJ/mol)
isopropyl: CC(C)c1cccc(C2CC2)n1; CC(C)c1cc[c]c(C2CC2)n1 + [H]; 474
ethynyl: C#Cc1cccc(C2CC2)n1; C#Cc1cc[c]c(C2CC2)n1 + [H]; 474
carboxy: O=C(O)c1cccc(C2CC2)n1; O=C(O)c1cc[c]c(C2CC2)n1 + [H]; 476
mercapto: Sc1cccc(C2CC2)n1; Sc1cc[c]c(C2CC2)n1 + [H]; 477
chloro: Clc1cccc(C2CC2)n1; Clc1cc[c]c(C2CC2)n1 + [H]; 477

**Proton affinity**

substituent: molecule; product; proton affinity (kJ/mol)
trifluoromethyl: O=C(OCCc1ccccc1)C(O)C(F)(F)F; OC(C(=[OH+])OCCc1ccccc1)C(F)(F)F; 830
chloro: O=C(OCCc1ccccc1)C(O)Cl; OC(Cl)C(=[OH+])OCCc1ccccc1; 832
methyl: CC(O)C(=O)OCCc1ccccc1; CC(O)C(=[OH+])OCCc1ccccc1; 869
vinyl: C=CC(O)C(=O)OCCc1ccccc1; C=CC(O)C(=[OH+])OCCc1ccccc1; 869
cyclopropyl: O=C(OCCc1ccccc1)C(O)C1CC1; OC(C(=[OH+])OCCc1ccccc1)C1CC1; 873